Conformers (calculated, gas phase, atoms numbered as in the SMILES, hydrogens last, ±0.004 eV)

C=C[C@@H](OC(=O)CC(C)C)c1ccc(N)cc1:

conformer,shape,relative energy (eV)
1,C1-C2-C3-O4 -1°; C2-C3-O4-C5 -158°; C3-O4-C5-O6 10°; O4-C5-C7-C8 64°; C5-C7-C8-C9 179°,0.000
2,C1-C2-C3-O4 0°; C2-C3-O4-C5 -154°; C3-O4-C5-O6 4°; O4-C5-C7-C8 -160°; C5-C7-C8-C9 -170°,0.026
3,C1-C2-C3-O4 121°; C2-C3-O4-C5 -159°; C3-O4-C5-O6 8°; O4-C5-C7-C8 67°; C5-C7-C8-C9 179°,0.037
4,C1-C2-C3-O4 -135°; C2-C3-O4-C5 -154°; C3-O4-C5-O6 4°; O4-C5-C7-C8 162°; C5-C7-C8-C9 -66°,0.041
5,C1-C2-C3-O4 -135°; C2-C3-O4-C5 -154°; C3-O4-C5-O6 5°; O4-C5-C7-C8 -156°; C5-C7-C8-C9 -171°,0.041

C=C[C@@H](OC(=O)CC(F)(F)F)C(C)=O:

conformer,shape,relative energy (eV)
1,C1-C2-C3-O4 130°; C2-C3-O4-C5 -176°; C3-O4-C5-O6 7°; O4-C5-C7-C8 -156°; C5-C7-C8-F9 -66°,0.000
2,C1-C2-C3-O4 129°; C2-C3-O4-C5 -176°; C3-O4-C5-O6 2°; O4-C5-C7-C8 -76°; C5-C7-C8-F9 -54°,0.006
3,C1-C2-C3-O4 130°; C2-C3-O4-C5 -175°; C3-O4-C5-O6 3°; O4-C5-C7-C8 -91°; C5-C7-C8-F9 61°,0.006
4,C1-C2-C3-O4 -4°; C2-C3-O4-C5 -167°; C3-O4-C5-O6 -1°; O4-C5-C7-C8 76°; C5-C7-C8-F9 -66°,0.011
5,C1-C2-C3-O4 -5°; C2-C3-O4-C5 -169°; C3-O4-C5-O6 -3°; O4-C5-C7-C8 54°; C5-C7-C8-F9 -72°,0.011

C=C[C@@H](OC(=O)CC(F)(F)F)OC(F)(F)F:

conformer,shape,relative energy (eV)
1,C1-C2-C3-O4 111°; C2-C3-O4-C5 -99°; C3-O4-C5-O6 3°; O4-C5-C7-C8 -173°; C5-C7-C8-F9 59°,0.000
2,C1-C2-C3-O4 112°; C2-C3-O4-C5 -98°; C3-O4-C5-O6 -1°; O4-C5-C7-C8 -90°; C5-C7-C8-F9 -59°,0.005
3,C1-C2-C3-O4 10°; C2-C3-O4-C5 -131°; C3-O4-C5-O6 6°; O4-C5-C7-C8 -168°; C5-C7-C8-F9 58°,0.010
4,C1-C2-C3-O4 -123°; C2-C3-O4-C5 -91°; C3-O4-C5-O6 5°; O4-C5-C7-C8 -171°; C5-C7-C8-F9 178°,0.019
5,C1-C2-C3-O4 9°; C2-C3-O4-C5 -129°; C3-O4-C5-O6 6°; O4-C5-C7-C8 82°; C5-C7-C8-F9 -64°,0.030